**Molecules in contact, calculated (isolated molecules, best geometry found, against the relaxed molecules far apart, ±0.004 eV)**

pair: energy gained on contact (eV)
- Cl (hydrogen chloride) with [H][H] (hydrogen): 0.025
- C=C(C)[C@@H](C)N with CSC (dimethyl sulfide): 0.166
- SC=C=CCS with CN(C)C (trimethylamine): 0.283
- c1ccc2ccccc2c1 (naphthalene) with c1ccc2[nH]ccc2c1 (indole): 0.289
- OB(O)N1CC1 with CO (methanol): 0.313
- CCO (ethanol) with NO (hydroxylamine): 0.363
- CNC (dimethylamine) with Oc1ccccc1 (phenol): 0.467
- [NH4+] (ammonium) with CC(C)=O (acetone): 1.179